Isomers of C5H9ClO2, calculated (gas phase, 298.15 K, machine-learned potential, ±1.5 kJ/mol)

isomer: ΔH relative to the lowest isomer listed (kJ/mol)
- OC/C=C/[C@@H](O)CCl: 0
- CO[C@@H](O)/C=C/CCl: 16
- CO/C=C/[C@@H](O)CCl: 23
- OCCO/C=C/CCl: 28
- OCC/C=C/OCCl: 30
- COC/C=C\[C@@H](O)Cl: 35